## Proton affinities (computed, gas phase, 298.15 K, from a machine-learned potential, ±0.02 eV)

### N#CC1CCCCC1Cl

ion formed	atom	proton affinity (eV)
[NH+]#CC1CCCCC1Cl	N	8.358

### C=CC(S(C)=O)S(C)=O

ion formed	atom	proton affinity (eV)
C=CC(S(C)=O)S(C)=[OH+]	O	9.529

### Oc1ccnc(O)c1

ion formed	atom	proton affinity (eV)
Oc1cc[nH+]c(O)c1	N	9.612
Oc1ccnc([OH2+])c1	O	7.673
Oc1cc([OH2+])ccn1	O	7.307